**Vibrations of CN(C)C[C@@H](CN)C(=O)NCF, C7H16FN3O (computed, gas phase, harmonic)**

Vibrational wavenumbers, cm⁻¹: 31, 59, 67, 89, 104, 128, 157, 214, 241, 262, 268, 296, 321, 332, 374, 407, 446, 476, 520, 590, 650, 754, 805, 839, 875, 885, 940, 958, 1012, 1023, 1059, 1070, 1093, 1119, 1129, 1148, 1170, 1182, 1203, 1218, 1264, 1294, 1306, 1308, 1324, 1361, 1386, 1409, 1430, 1437, 1446, 1473, 1495, 1496, 1504, 1507, 1509, 1511, 1519, 1595, 1655, 1752, 2950, 2960, 2964, 3028, 3042, 3080, 3082, 3091, 3096, 3104, 3129, 3135, 3169, 3411, 3506, 3592
Zero-point energy: 154.2 kcal/mol
Entropy at 298.15 K (vibrations below 60 cm^-1 counted as 60): 488.7 J/(mol K)
Rotational constants (GHz): 0.891, 0.730, 0.466